Bond dissociation enthalpies of C#Cc1cccc2cc(OC(C)=O)[nH]c12 (calculated, isolated molecules, 298.15 K, from a machine-learned potential, ±0.6 kcal/mol):

bond: radicals formed | bond dissociation enthalpy (kcal/mol)
- C-C: [C]#C + CC(=O)Oc1cc2ccc[c]c2[nH]1 | 142.3
- C-O: C#Cc1cccc2c[c][nH]c12 + CC([O])=O | 106.2
- C-O: C#Cc1cccc2cc([O])[nH]c12 + C[C]=O | 59.2
- C-C: C#Cc1cccc2cc(O[C]=O)[nH]c12 + [CH3] | 95.3
- C-H: [C]#Cc1cccc2cc(OC(C)=O)[nH]c12 + [H] | 127.0
- C-H: C#Cc1[c]ccc2cc(OC(C)=O)[nH]c12 + [H] | 114.4
- C-H: C#Cc1c[c]cc2cc(OC(C)=O)[nH]c12 + [H] | 113.2
- C-H: C#Cc1cc[c]c2cc(OC(C)=O)[nH]c12 + [H] | 113.4
- C-H: C#Cc1cccc2[c]c(OC(C)=O)[nH]c12 + [H] | 121.4
- C-H: C#Cc1cccc2cc(OC([CH2])=O)[nH]c12 + [H] | 98.0
- N-H: C#Cc1cccc2c1[N]C(OC(C)=O)=C2 + [H] | 91.7